Calculated enthalpies of isomers (isolated molecules, 298.15 K):

C6H6FNO (±0.8 kJ/mol)

isomer	enthalpy above the lowest of these (kJ/mol)
N#CCC(=O)/C=C/CF	0.0
N#CCC(=O)/C=C\CF	2.3

C3H7BO4 (±0.8 kJ/mol)

isomer	enthalpy above the lowest of these (kJ/mol)
OOC/C=C\B(O)O	0.0
OOC/C=C/B(O)O	6.0

C7H11F3N2O (±2 kJ/mol)

isomer	enthalpy above the lowest of these (kJ/mol)
NC(=O)[C@H]1CC[C@@H](C(F)(F)F)NC1	0.0
CC(=O)N[C@]1(C(F)(F)F)CCNC1	42.9
FC(F)(F)O[C@H]1CC[C@@H]2NCN[C@@H]21	106.0

C14H16O3 (±1.1 kJ/mol)

isomer	enthalpy above the lowest of these (kJ/mol)
C=C(C)CC(=O)/C=C(\O)c1ccc(OC)cc1	0.0
C=C(C)CC(=O)/C=C(/O)c1ccc(OC)cc1	58.8

C14H24N6O (±1.3 kJ/mol)

isomer	enthalpy above the lowest of these (kJ/mol)
C#Cc1ccnn1CCCN(CCN)[C@H]1NC[C@@H](OC)N1	0.0
C#Cc1ccnn1CCCN(CCN)[C@H]1NC[C@H](OC)N1	4.2

C12H14BrN3O2S2 (±1.3 kJ/mol)

isomer	enthalpy above the lowest of these (kJ/mol)
CC(=O)[C@H]1CCCS[C@H]2[C@@H]1c1nnc(Br)nc1S[C@H]2O	0.0
CC(=O)[C@H]1CCCS[C@H]2[C@@H]1c1nnc(Br)nc1S[C@@H]2O	3.4
CC(=O)[C@H]1CCCS[C@@H]2[C@H]1c1nnc(Br)nc1S[C@H]2O	16.1
CC(=O)[C@H]1CCCS[C@H]2[C@H]1c1nnc(Br)nc1S[C@@H]2O	19.2

C10H18Cl2N2OS (±1.1 kJ/mol)

isomer	enthalpy above the lowest of these (kJ/mol)
CC(C)[C@H](Cl)C(=O)[C@]1(NN)CCC[C@@H](Cl)S1	0.0
CC(C)[C@H](Cl)C(=O)[C@@]1(NN)CCC[C@@H](Cl)S1	0.1
CC(C)[C@H](Cl)C(=O)[C@@]1(NN)CCC[C@H](Cl)S1	5.9
CC(C)[C@H](Cl)C(=O)[C@]1(NN)CCC[C@H](Cl)S1	16.5

C9H14OS (±0.9 kJ/mol)

isomer	enthalpy above the lowest of these (kJ/mol)
CS[C@H](C=O)/C=C/C1CCC1	0.0
CS[C@H](C=O)/C=C\C1CCC1	3.3